Calculated geometry (gas phase, Å, at the energy minimum)

12
C4H5NO2
H -0.619 -1.879 0.539
H -2.162 -0.995 0.777
H 2.418 1.474 0.115
O 1.339 -0.837 -0.195
H 0.855 2.232 -0.286
N -1.549 -1.233 -1.162
C -1.239 -1.051 0.211
C 1.361 1.511 0.351
C 0.763 0.156 0.147
H 1.216 1.821 1.384
O -0.577 0.179 0.414
C -1.806 -1.380 -2.295

Structure: [C-]#[N+]COC(C)=O